## Calculated enthalpies of homolysis (isolated molecules, 298.15 K, ±2 kJ/mol)

### C=CCCC(C=C)CCO

bond	radicals formed	enthalpy of homolysis (kJ/mol)
C-C	allyl radical, [CH2]C=C + [CH2]C(C=C)CCO	312.9
C-C	[CH2]CC=C + C=C[CH]CCO	313.2
C-C	C=C[CH]CCC=C + [CH2]CO	313.8
C-H	C=CCC[C](C=C)CCO + hydrogen atom, [H]	348.5
C-H	C=C[CH]CC(C=C)CCO + hydrogen atom, [H]	356.4
C-C	[CH2]C(C=C)CCC=C + [CH2]O	363.8
C-O	[CH2]CC(C=C)CCC=C + hydroxyl radical, [OH]	393.8
C-H	C=CCCC(C=C)C[CH]O + hydrogen atom, [H]	400.2
C-C	C=CCC[CH]CCO + vinyl radical, [CH]=C	414.5
C-H	C=CC[CH]C(C=C)CCO + hydrogen atom, [H]	416.6
C-C	vinyl radical, [CH]=C + [CH2]CC(C=C)CCO	417.9
C-H	C=CCCC([CH]CO)C=C + hydrogen atom, [H]	422.8
O-H	C=CCCC(C=C)CC[O] + hydrogen atom, [H]	440.3
C-H	C=[C]CCC(C=C)CCO + hydrogen atom, [H]	446.3
C-H	C=[C]C(CCO)CCC=C + hydrogen atom, [H]	452.1
C-H	[CH]=CC(CCO)CCC=C + hydrogen atom, [H]	467.7
C-H	[CH]=CCCC(C=C)CCO + hydrogen atom, [H]	468.2

### C=CCCC(C=C)CCl

bond	radicals formed	enthalpy of homolysis (kJ/mol)
C-C	C=C[CH]CCC=C + [CH2]Cl	311.9
C-C	[CH2]CC=C + C=C[CH]CCl	317.5
C-C	allyl radical, [CH2]C=C + [CH2]C(C=C)CCl	318.4
C-H	C=CCC[C](C=C)CCl + hydrogen atom, [H]	353.2
C-H	C=C[CH]CC(C=C)CCl + hydrogen atom, [H]	357.3
C-Cl	[CH2]C(C=C)CCC=C + chlorine atom, [Cl]	359.2
C-H	C=CCCC([CH]Cl)C=C + hydrogen atom, [H]	410.4
C-C	C=CCC[CH]CCl + vinyl radical, [CH]=C	411.8
C-H	C=CC[CH]C(C=C)CCl + hydrogen atom, [H]	417.4
C-C	vinyl radical, [CH]=C + [CH2]CC(C=C)CCl	421.5
C-H	C=[C]CCC(C=C)CCl + hydrogen atom, [H]	451.4
C-H	C=[C]C(CCl)CCC=C + hydrogen atom, [H]	452.2
C-H	[CH]=CC(CCl)CCC=C + hydrogen atom, [H]	466.3
C-H	[CH]=CCCC(C=C)CCl + hydrogen atom, [H]	466.6

### C=CCCC(C=C)CF

bond	radicals formed	enthalpy of homolysis (kJ/mol)
C-C	allyl radical, [CH2]C=C + [CH2]C(C=C)CF	316.7
C-C	[CH2]CC=C + C=C[CH]CF	316.9
C-C	C=C[CH]CCC=C + [CH2]F	325.0
C-H	C=CCC[C](C=C)CF + hydrogen atom, [H]	356.6
C-H	C=C[CH]CC(C=C)CF + hydrogen atom, [H]	360.3
C-H	C=CCCC([CH]F)C=C + hydrogen atom, [H]	417.9
C-H	C=CC[CH]C(C=C)CF + hydrogen atom, [H]	418.6
C-C	C=CCC[CH]CF + vinyl radical, [CH]=C	419.2
C-C	vinyl radical, [CH]=C + [CH2]CC(C=C)CF	421.0
C-H	C=[C]CCC(C=C)CF + hydrogen atom, [H]	451.1
C-H	C=[C]C(CF)CCC=C + hydrogen atom, [H]	451.9
C-H	[CH]=CCCC(C=C)CF + hydrogen atom, [H]	465.3
C-H	[CH]=CC(CF)CCC=C + hydrogen atom, [H]	466.4
C-F	[CH2]C(C=C)CCC=C + fluorine atom, [F]	476.2

### C=CCCC(C=C)Cc1ccccc1

bond	radicals formed	enthalpy of homolysis (kJ/mol)
C-C	C=C[CH]CCC=C + benzyl radical, [CH2]c1ccccc1	264.7
C-C	[CH2]CC=C + C=C[CH]Cc1ccccc1	314.7
C-C	allyl radical, [CH2]C=C + [CH2]C(C=C)Cc1ccccc1	315.3
C-H	C=CCC[C](C=C)Cc1ccccc1 + hydrogen atom, [H]	349.9
C-H	C=C[CH]CC(C=C)Cc1ccccc1 + hydrogen atom, [H]	355.3
C-H	C=CCCC([CH]c1ccccc1)C=C + hydrogen atom, [H]	371.3
C-C	C=CCC[CH]Cc1ccccc1 + vinyl radical, [CH]=C	417.4
C-H	C=CC[CH]C(C=C)Cc1ccccc1 + hydrogen atom, [H]	418.6
C-C	vinyl radical, [CH]=C + [CH2]CC(C=C)Cc1ccccc1	420.1
C-C	[CH2]C(C=C)CCC=C + phenyl radical, [c]1ccccc1	433.5
C-H	C=[C]CCC(C=C)Cc1ccccc1 + hydrogen atom, [H]	448.8
C-H	C=[C]C(CCC=C)Cc1ccccc1 + hydrogen atom, [H]	451.5
C-H	[CH]=CCCC(C=C)Cc1ccccc1 + hydrogen atom, [H]	464.6
C-H	[CH]=CC(CCC=C)Cc1ccccc1 + hydrogen atom, [H]	465.8
C-H	C=CCCC(C=C)Cc1cc[c]cc1 + hydrogen atom, [H]	470.3
C-H	C=CCCC(C=C)Cc1c[c]ccc1 + hydrogen atom, [H]	471.0
C-H	C=CCCC(C=C)Cc1[c]cccc1 + hydrogen atom, [H]	471.3

### C=CCCC(C=C)NC(C)=O

bond	radicals formed	enthalpy of homolysis (kJ/mol)
C-C	[CH2]CC=C + C=C[CH]NC(C)=O	293.7
C-C	allyl radical, [CH2]C=C + [CH2]C(C=C)NC(C)=O	319.2
C-H	C=CCC[C](C=C)NC(C)=O + hydrogen atom, [H]	337.8
C-N	C=C[CH]CCC=C + CC([NH])=O	344.2
C-H	C=C[CH]CC(C=C)NC(C)=O + hydrogen atom, [H]	359.2
C-C	C=CCCC(C=C)N[C]=O + methyl radical, [CH3]	368.1
C-C	C=CCC[CH]NC(C)=O + vinyl radical, [CH]=C	396.2
C-N	C=CCCC([NH])C=C + acetyl radical, C[C]=O	406.4
C-H	[CH2]C(=O)NC(C=C)CCC=C + hydrogen atom, [H]	413.7
C-H	C=CC[CH]C(C=C)NC(C)=O + hydrogen atom, [H]	417.1
C-C	vinyl radical, [CH]=C + [CH2]CC(C=C)NC(C)=O	421.9
N-H	C=CCCC(C=C)[N]C(C)=O + hydrogen atom, [H]	449.2
C-H	C=[C]CCC(C=C)NC(C)=O + hydrogen atom, [H]	449.4
C-H	C=[C]C(CCC=C)NC(C)=O + hydrogen atom, [H]	454.1
C-H	[CH]=CCCC(C=C)NC(C)=O + hydrogen atom, [H]	466.8
C-H	[CH]=CC(CCC=C)NC(C)=O + hydrogen atom, [H]	467.5

### C=CCCC(C=C)OC

bond	radicals formed	enthalpy of homolysis (kJ/mol)
C-C	[CH2]CC=C + C=C[CH]OC	305.3
C-O	C=C[CH]CCC=C + methoxy radical, C[O]	307.7
C-C	allyl radical, [CH2]C=C + [CH2]C(C=C)OC	320.2
C-H	C=CCC[C](C=C)OC + hydrogen atom, [H]	348.0
C-O	C=CCCC([O])C=C + methyl radical, [CH3]	355.1
C-H	C=C[CH]CC(C=C)OC + hydrogen atom, [H]	359.2
C-H	[CH2]OC(C=C)CCC=C + hydrogen atom, [H]	403.8
C-C	C=CCC[CH]OC + vinyl radical, [CH]=C	406.9
C-C	vinyl radical, [CH]=C + [CH2]CC(C=C)OC	421.8
C-H	C=CC[CH]C(C=C)OC + hydrogen atom, [H]	422.3
C-H	C=[C]CCC(C=C)OC + hydrogen atom, [H]	449.9
C-H	C=[C]C(CCC=C)OC + hydrogen atom, [H]	456.0
C-H	[CH]=CCCC(C=C)OC + hydrogen atom, [H]	466.7
C-H	[CH]=CC(CCC=C)OC + hydrogen atom, [H]	467.4